## Deprotonation enthalpies (calculated, gas phase, 298.15 K, from a machine-learned potential, ±2 kJ/mol)

### C=Cc1nc2ccc(CO)cc2[nH]1

ion formed	atom	deprotonation enthalpy (kJ/mol)
C=Cc1nc2ccc(CO)cc2[n-]1	N	1400.0
C=Cc1nc2ccc(C[O-])cc2[nH]1	O	1530.3

### O=C1OCC(c2ccc(Cl)cc2)C1F

ion formed	atom	deprotonation enthalpy (kJ/mol)
O=C1OCC(c2ccc(Cl)cc2)[C-]1F	C	1497.0

### CN(C)CC(=S)B(O)O

ion formed	atom	deprotonation enthalpy (kJ/mol)
CN(C)CC(=S)B([O-])O	O	1479.4

### O=C(CN=Cc1cnon1)Nc1cnnc(C=COC(F)(F)F)c1

ion formed	atom	deprotonation enthalpy (kJ/mol)
O=C([CH-]N=Cc1cnon1)Nc1cnnc(C=COC(F)(F)F)c1	C	1340.5
O=C(CN=Cc1cnon1)[N-]c1cnnc(C=COC(F)(F)F)c1	N	1368.4